Geometry (calculated, gas phase, Å, at the energy minimum)

**CC(=O)[C@H]1CCC[C@H](C#N)O1, C8H11NO2**

22
CC(=O)[C@H]1CCC[C@H](C#N)O1
C -0.441 -0.183 -3.007
C 0.627 0.276 -2.057
O 1.622 0.860 -2.420
C 0.455 -0.056 -0.581
C 1.049 1.002 0.330
C 0.795 0.633 1.787
C -0.692 0.387 2.007
C -1.217 -0.629 0.997
C -0.657 -1.974 1.268
N -0.191 -3.011 1.478
O -0.938 -0.241 -0.333
H -0.134 0.046 -4.022
H -0.613 -1.252 -2.888
H -1.381 0.313 -2.770
H 0.972 -1.014 -0.418
H 2.112 1.094 0.116
H 0.583 1.961 0.096
H 1.145 1.425 2.449
H 1.356 -0.269 2.042
H -0.897 0.031 3.017
H -1.253 1.310 1.852
H -2.301 -0.708 1.058

Rotational constants (GHz): 1.762, 0.830, 0.691

**CC(=O)[C@H]1CCC[C@@H](C#N)O1, C8H11NO2**

22
CC(=O)[C@H]1CCC[C@@H](C#N)O1
C -0.404 -2.850 0.597
C -0.739 -2.013 -0.600
O -1.458 -2.393 -1.497
C -0.168 -0.606 -0.684
C -1.281 0.432 -0.627
C -0.685 1.833 -0.662
C 0.373 1.982 0.424
C 1.385 0.849 0.296
C 2.389 0.905 1.366
N 3.177 0.995 2.207
O 0.762 -0.420 0.376
H -0.910 -3.806 0.518
H -0.700 -2.331 1.508
H 0.675 -2.987 0.660
H 0.357 -0.527 -1.646
H -1.959 0.261 -1.462
H -1.843 0.287 0.299
H -1.463 2.585 -0.534
H -0.229 2.008 -1.640
H -0.082 1.922 1.414
H 0.892 2.938 0.350
H 1.912 0.936 -0.663

Rotational constants (GHz): 1.801, 0.777, 0.578

**C#CC[C@](N)(O)Br, C4H6BrNO**

13
C#CC[C@](N)(O)Br
C -0.954 -0.757 2.461
C -0.864 -0.140 1.430
C -0.728 0.536 0.146
C 0.459 0.001 -0.655
N 0.478 0.521 -1.955
O 0.495 -1.360 -0.744
Br 2.142 0.600 0.407
H -1.035 -1.273 3.385
H -0.618 1.610 0.287
H -1.613 0.352 -0.465
H 1.225 0.103 -2.493
H 0.585 1.524 -1.954
H 0.428 -1.717 0.149

Rotational constants (GHz): 2.206, 1.468, 1.074

**C=C/C=C(/C(=O)CN)[Si](C)(C)C, C9H17NOSi**

29
C=C/C=C(/C(=O)CN)[Si](C)(C)C
C -1.083 -3.294 -1.630
C -0.431 -2.321 -0.981
C -1.030 -1.024 -0.717
C -0.451 0.004 -0.054
C -1.309 1.185 0.249
O -1.341 1.655 1.370
C -2.096 1.831 -0.885
N -2.988 2.899 -0.490
Si 1.308 0.014 0.649
C 1.728 1.734 1.228
C 1.421 -1.188 2.072
C 2.522 -0.434 -0.704
H -2.091 -3.144 -1.993
H -0.624 -4.254 -1.813
H 0.574 -2.502 -0.624
H -2.058 -0.929 -1.059
H -2.654 1.067 -1.427
H -1.357 2.210 -1.597
H -3.731 2.520 0.082
H -2.488 3.534 0.120
H 1.105 2.037 2.067
H 2.775 1.767 1.538
H 1.599 2.468 0.431
H 1.179 -2.207 1.768
H 0.725 -0.899 2.860
H 2.428 -1.192 2.493
H 3.540 -0.344 -0.319
H 2.403 -1.446 -1.088
H 2.425 0.253 -1.546

Rotational constants (GHz): 0.843, 0.623, 0.424

**C=C/C=C(\C(=O)CN)[Si](C)(C)C, C9H17NOSi**

29
C=C/C=C(\C(=O)CN)[Si](C)(C)C
C 3.747 1.262 0.714
C 2.419 1.318 0.554
C 1.592 0.128 0.416
C 0.256 0.110 0.234
C -0.522 1.375 0.087
O -1.292 1.761 0.944
C -0.387 2.105 -1.243
N -1.166 3.315 -1.381
Si -0.746 -1.480 0.203
C 0.420 -2.931 0.074
C -1.762 -1.573 1.760
C -1.873 -1.413 -1.287
H 4.341 2.156 0.822
H 4.263 0.311 0.744
H 1.927 2.284 0.545
H 2.123 -0.816 0.505
H 0.671 2.316 -1.413
H -0.668 1.393 -2.024
H -0.909 3.965 -0.648
H -2.142 3.105 -1.214
H 1.068 -3.006 0.948
H 1.049 -2.864 -0.814
H -0.151 -3.858 0.009
H -2.443 -2.425 1.733
H -2.349 -0.662 1.884
H -1.122 -1.676 2.637
H -1.305 -1.361 -2.217
H -2.529 -0.542 -1.241
H -2.509 -2.298 -1.332

Rotational constants (GHz): 0.828, 0.629, 0.437

**CSc1cc(NC[C@H]2CC[C@H](O)c3cncnc32)ccc1O, C16H19N3O2S**

41
CSc1cc(NC[C@H]2CC[C@H](O)c3cncnc32)ccc1O
C 3.118 3.959 2.553
S 1.358 3.570 2.368
C 1.440 1.805 2.437
C 1.500 1.048 1.261
C 1.568 -0.342 1.309
N 1.684 -1.142 0.167
C 1.193 -0.622 -1.092
C -0.323 -0.364 -1.146
C -0.673 0.661 -2.219
C -2.179 0.751 -2.420
C -2.693 -0.559 -2.988
O -4.112 -0.625 -3.025
C -2.212 -1.727 -2.167
C -2.865 -2.955 -2.221
N -2.460 -4.024 -1.537
C -1.375 -3.842 -0.787
N -0.680 -2.718 -0.641
C -1.098 -1.646 -1.331
C 1.563 -0.955 2.571
C 1.492 -0.214 3.736
C 1.426 1.177 3.681
O 1.355 1.872 4.847
H 3.506 3.535 3.475
H 3.676 3.576 1.703
H 3.201 5.043 2.587
H 1.496 1.579 0.320
H 1.299 -2.063 0.325
H 1.717 0.307 -1.322
H 1.466 -1.334 -1.872
H -0.618 0.045 -0.173
H -0.265 1.631 -1.933
H -0.193 0.382 -3.163
H -2.679 0.938 -1.467
H -2.437 1.568 -3.097
H -2.299 -0.675 -4.006
H -4.426 0.070 -3.607
H -3.751 -3.070 -2.831
H -1.022 -4.701 -0.231
H 1.615 -2.035 2.629
H 1.480 -0.699 4.701
H 1.205 2.798 4.608

Rotational constants (GHz): 0.490, 0.130, 0.114